Enthalpies of isomers, calculated (gas phase, 298.15 K)

C13H14N4O4 (±0.9 kcal/mol):

isomer: relative enthalpy (kcal/mol)
C#Cc1nc(COCOc2nnon2)c(C)cc1CCO: 115.5
C=Cc1cc(OC)nnc1N(C)c1cc(C(=O)OC)no1: 74.3
CC(=O)c1ncn([C@](NO)(OC=O)c2ccccc2C)n1: 38.6
COC(=O)c1nncc2c1[C@H](C(C)(C)C#N)[C@@]2(O)C(N)=O: 34.5
O=C(O[C@H]1CCC[C@@H]1C(=O)Nc1ncco1)c1cc[nH]n1: 0.0

C8H13NO (±0.2 kcal/mol):

CC[C@H]1C[C@H]1/C=C\C(N)=O: 1.9
CC[C@H]1C[C@@H]1/C=C/C(N)=O: 0.8
CC[C@H]1C[C@@H]1/C=C\C(N)=O: 0.4
CC[C@H]1C[C@H]1/C=C/C(N)=O: 0.0

C6H11NSi (±0.4 kcal/mol):

C=CC[C@H](C#N)C[SiH3]: 3.1
N#CCC[SiH2]C1CC1: 1.9
C=C(C)C[C@H]([SiH3])C#N: 0.1
N#CC[SiH2]C1CCC1: 0.0

C13H19N7O4 (±0.3 kcal/mol):

CO/C(=C\CN(/C=N/O)C(=O)c1ncncn1)[C@H]1CO[C@H](NN)C1: 5.2
CO/C(=C\CN(/C=N/O)C(=O)c1ncncn1)[C@H]1CO[C@@H](NN)C1: 2.9
CO/C(=C/CN(/C=N\O)C(=O)c1ncncn1)[C@H]1CO[C@@H](NN)C1: 2.5
CO/C(=C/CN(/C=N/O)C(=O)c1ncncn1)[C@H]1CO[C@H](NN)C1: 0.0

C9H14O4 (±0.2 kcal/mol):

OCC[C@H](O)[C@H](O)Cc1ccco1: 0.1
OCC[C@H](O)[C@@H](O)Cc1ccco1: 0.0

C6H9F3O (±0.5 kcal/mol):

CC(C)[C@H]1O[C@@H]1C(F)(F)F: 29.1
CC(=O)C[C@H](F)CC(F)F: 12.3
O[C@H]1CC[C@H](C(F)(F)F)C1: 1.5
CC(=O)CCCC(F)(F)F: 0.0

C7H14ClN5O (±0.2 kcal/mol):

CNNC[C@H](C)[C@@H](N)c1noc(Cl)n1: 0.5
CNNC[C@H](C)[C@H](N)c1noc(Cl)n1: 0.0

C13H24N6O2S3 (±0.3 kcal/mol):

O=S(=O)(N[C@]1(S[C@@H]2CCCNCC2)CCNCSC1)c1nc[nH]n1: 1.2
O=S(=O)(N[C@]1(S[C@H]2CCCNCC2)CCNCSC1)c1nc[nH]n1: 0.0